Conformers, computed (gas phase, atoms numbered as in the SMILES, hydrogens last, from a machine-learned potential, ±0.1 kcal/mol)

C=C[C@@H]1C(=O)NC(=O)[C@H]1C1CCC1:

{"conformer": "1", "shape": "C1-C2-C3-C4 139°; C7-C9-C10-C11 62°", "delta_e_kcal_per_mol": 0.00}
{"conformer": "2", "shape": "C1-C2-C3-C4 136°; C7-C9-C10-C11 -60°", "delta_e_kcal_per_mol": 0.32}
{"conformer": "3", "shape": "C1-C2-C3-C4 136°; C7-C9-C10-C11 -77°", "delta_e_kcal_per_mol": 0.90}
{"conformer": "4", "shape": "C1-C2-C3-C4 -4°; C7-C9-C10-C11 173°", "delta_e_kcal_per_mol": 1.04}
{"conformer": "5", "shape": "C1-C2-C3-C4 -1°; C7-C9-C10-C11 -173°", "delta_e_kcal_per_mol": 1.08}

O=C[C@@H]1CCC[C@@H](CCn2cnnn2)C1:

{"conformer": "1", "shape": "O1-C2-C3-C4 129°; C6-C7-C8-C9 -152°; C7-C8-C9-N10 -63°; C8-C9-N10-C11 104°; C2 on C3 axial; C8 on C7 equatorial", "delta_e_kcal_per_mol": 0.00}
{"conformer": "2", "shape": "O1-C2-C3-C4 133°; C6-C7-C8-C9 49°; C7-C8-C9-N10 63°; C8-C9-N10-C11 66°; C2 on C3 axial; C8 on C7 equatorial", "delta_e_kcal_per_mol": 1.40}
{"conformer": "3", "shape": "O1-C2-C3-C4 -7°; C6-C7-C8-C9 -63°; C7-C8-C9-N10 -174°; C8-C9-N10-C11 102°; C2 on C3 axial; C8 on C7 equatorial", "delta_e_kcal_per_mol": 1.83}
{"conformer": "4", "shape": "O1-C2-C3-C4 0°; C6-C7-C8-C9 -61°; C7-C8-C9-N10 -57°; C8-C9-N10-C11 -76°; C2 on C3 equatorial; C8 on C7 axial", "delta_e_kcal_per_mol": 2.48}
{"conformer": "5", "shape": "O1-C2-C3-C4 -8°; C6-C7-C8-C9 59°; C7-C8-C9-N10 177°; C8-C9-N10-C11 95°; C2 on C3 axial; C8 on C7 equatorial", "delta_e_kcal_per_mol": 2.66}

C[P@@](c1noc(NN)n1)[C@@H](O)S[Si](C)(C)C:

{"conformer": "1", "shape": "C1-P2-C3-N4 -28°; O5-C6-N7-N8 166°; C6-N7-N8-H21 78°; C1-P2-C10-O11 -171°; P2-C10-O11-H24 56°; hydrogen bond O11-H···N9 1.95 Å", "delta_e_kcal_per_mol": 0.00}
{"conformer": "2", "shape": "C1-P2-C3-N4 155°; O5-C6-N7-N8 167°; C6-N7-N8-H21 80°; C1-P2-C10-O11 -169°; P2-C10-O11-H24 60°; hydrogen bond O11-H···N4 2.02 Å", "delta_e_kcal_per_mol": 1.63}
{"conformer": "3", "shape": "C1-P2-C3-N4 -110°; O5-C6-N7-N8 -168°; C6-N7-N8-H21 39°; C1-P2-C10-O11 -43°; P2-C10-O11-H24 -51°; hydrogen bond O11-H···N9 1.91 Å", "delta_e_kcal_per_mol": 2.05}
{"conformer": "4", "shape": "C1-P2-C3-N4 31°; O5-C6-N7-N8 -167°; C6-N7-N8-H21 34°; C1-P2-C10-O11 67°; P2-C10-O11-H24 81°", "delta_e_kcal_per_mol": 3.63}
{"conformer": "5", "shape": "C1-P2-C3-N4 152°; O5-C6-N7-N8 166°; C6-N7-N8-H21 82°; C1-P2-C10-O11 -45°; P2-C10-O11-H24 72°", "delta_e_kcal_per_mol": 4.04}

C[P@@](c1noc(NN)n1)[C@H](O)S[Si](C)(C)C:

{"conformer": "1", "shape": "C1-P2-C3-N4 -121°; O5-C6-N7-N8 15°; C6-N7-N8-H21 -77°; C1-P2-C10-O11 -41°; P2-C10-O11-H24 -52°; hydrogen bond O11-H···N9 1.94 Å", "delta_e_kcal_per_mol": 0.00}
{"conformer": "2", "shape": "C1-P2-C3-N4 -119°; O5-C6-N7-N8 15°; C6-N7-N8-H21 -77°; C1-P2-C10-O11 -41°; P2-C10-O11-H24 -53°; hydrogen bond O11-H···N9 1.95 Å", "delta_e_kcal_per_mol": 0.00}
{"conformer": "3", "shape": "C1-P2-C3-N4 101°; O5-C6-N7-N8 166°; C6-N7-N8-H21 82°; C1-P2-C10-O11 -51°; P2-C10-O11-H24 -61°; hydrogen bond O11-H···N4 1.99 Å", "delta_e_kcal_per_mol": 0.52}
{"conformer": "4", "shape": "C1-P2-C3-N4 96°; O5-C6-N7-N8 -169°; C6-N7-N8-H21 34°; C1-P2-C10-O11 -50°; P2-C10-O11-H24 -60°; hydrogen bond O11-H···N4 1.97 Å", "delta_e_kcal_per_mol": 0.68}
{"conformer": "5", "shape": "C1-P2-C3-N4 61°; O5-C6-N7-N8 -168°; C6-N7-N8-H21 -81°; C1-P2-C10-O11 -43°; P2-C10-O11-H24 -54°; hydrogen bond O11-H···N4 1.98 Å", "delta_e_kcal_per_mol": 0.85}